Calculated acidities (isolated molecules, 298.15 K, machine-learned potential, ±3 kJ/mol)

O=S(=O)(NC(=NO)c1cc2cnsc2cc1S)c1cncnn1:

ion formed: atom; deprotonation enthalpy (kJ/mol)
O=S(=O)(NC(=NO)c1cc2cnsc2cc1[S-])c1cncnn1: S; 1327.6
O=S(=O)([N-]C(=NO)c1cc2cnsc2cc1S)c1cncnn1: N; 1328.0

O=S(=O)(NC(F)(F)F)c1cscn1:

O=S(=O)([N-]C(F)(F)F)c1cscn1: N; 1342.5